Computed acidities (gas phase, 298.15 K, ±0.02 eV)

**COCC(C)(C)N**

ion formed	atom	deprotonation enthalpy (eV)
COCC(C)(C)[NH-]	N	16.991

**COCC(C)(C)NC(C)=O**

ion formed	atom	deprotonation enthalpy (eV)
COCC(C)(C)[N-]C(C)=O	N	15.547
[CH2-]C(=O)NC(C)(C)COC	C	16.256

**COCC(C)(C)S**

ion formed	atom	deprotonation enthalpy (eV)
COCC(C)(C)[S-]	S	15.176

**COCC(C)(C)S(C)(=O)=O**

ion formed	atom	deprotonation enthalpy (eV)
[CH2-]S(=O)(=O)C(C)(C)COC	C	15.832